**Proton affinities, computed (gas phase, 298.15 K, machine-learned potential, ±1.9 kJ/mol)**

Cc1csc(C#N)n1

ion formed: atom, proton affinity (kJ/mol)
Cc1csc(C#N)[nH+]1: N, 862
Cc1csc(C#[NH+])n1: N, 791

CSc1ccccn1

CSc1cccc[nH+]1: N, 937
C[SH+]c1ccccn1: S, 834

O=C(O)CCC(F)F

OC(=[OH+])CCC(F)F: O, 811